Conformers, computed (isolated molecules, atoms numbered as in the SMILES, hydrogens last, machine-learned potential, ±0.004 eV)

COc1csc(N[C@@H]2CCN2)n1:

conformer  shape                                                  ΔE (eV)
1          C1-O2-C3-C4 -1°; S5-C6-N7-C8 -169°; C6-N7-C8-C9 -179°  0.000
2          C1-O2-C3-C4 0°; S5-C6-N7-C8 168°; C6-N7-C8-C9 -75°     0.024
3          C1-O2-C3-C4 -179°; S5-C6-N7-C8 169°; C6-N7-C8-C9 -74°  0.040
4          C1-O2-C3-C4 -175°; S5-C6-N7-C8 -18°; C6-N7-C8-C9 -78°  0.045
5          C1-O2-C3-C4 179°; S5-C6-N7-C8 36°; C6-N7-C8-C9 47°     0.062

N#C/C=C/C=C/S:

conformer  shape                                 ΔE (eV)
1          C3-C4-C5-C6 -180°; C5-C6-S7-H12 0°    0.000
2          C3-C4-C5-C6 180°; C5-C6-S7-H12 -179°  0.010
3          C3-C4-C5-C6 28°; C5-C6-S7-H12 4°      0.143

N#C/C=C/C=C\S:

conformer  shape                                 ΔE (eV)
1          C3-C4-C5-C6 -180°; C5-C6-S7-H12 179°  0.000
2          C3-C4-C5-C6 -180°; C5-C6-S7-H12 0°    0.025
3          C3-C4-C5-C6 12°; C5-C6-S7-H12 175°    0.101
4          C3-C4-C5-C6 38°; C5-C6-S7-H12 9°      0.154

N#C/C=C\C=C/S:

conformer  shape                                  ΔE (eV)
1          C3-C4-C5-C6 -179°; C5-C6-S7-H12 -179°  0.000
2          C3-C4-C5-C6 -180°; C5-C6-S7-H12 -1°    0.037
3          C3-C4-C5-C6 52°; C5-C6-S7-H12 0°       0.207
4          C3-C4-C5-C6 47°; C5-C6-S7-H12 155°     0.214